Conformers of c1nc(CC[C@@H]2CCC[C@@H]3CCNC[C@H]3C2)ns1 (calculated, isolated molecules, atoms numbered as in the SMILES, hydrogens last, machine-learned potential, ±0.1 kcal/mol):

conformer,shape,relative energy (kcal/mol)
1,N2-C3-C4-C5 53°; C3-C4-C5-C6 78°; C4-C5-C6-C7 -59°; C9 on C10 equatorial; C16 on C15 equatorial,0.00
2,N2-C3-C4-C5 41°; C3-C4-C5-C6 84°; C4-C5-C6-C7 68°; C9 on C10 equatorial; C16 on C15 equatorial,0.34
3,N2-C3-C4-C5 -56°; C3-C4-C5-C6 -72°; C4-C5-C6-C7 74°; C9 on C10 equatorial; C16 on C15 equatorial,0.60
4,N2-C3-C4-C5 -131°; C3-C4-C5-C6 79°; C4-C5-C6-C7 -58°; C9 on C10 equatorial; C16 on C15 equatorial,0.88
5,N2-C3-C4-C5 103°; C3-C4-C5-C6 -56°; C4-C5-C6-C7 -67°; C9 on C10 equatorial; C16 on C15 equatorial,1.25